Geometry of CN(C)[C@@H]1[C@H]2CSCO[C@@H]2N[C@@H]1F, C8H15FN2OS (computed, gas phase, Å, at the energy minimum)

Rotational constants (GHz): 1.223, 0.507, 0.407

28
CN(C)[C@@H]1[C@H]2CSCO[C@@H]2N[C@@H]1F C8H15FN2OS
C -0.243 2.550 -1.743
N -0.677 1.239 -1.298
C -2.067 1.261 -0.865
C 0.277 0.636 -0.399
C -0.101 -0.722 0.170
C -0.248 -1.903 -0.761
S -0.618 -3.373 0.245
C 0.716 -3.186 1.465
O 0.751 -1.932 2.108
C 1.038 -0.937 1.150
N 1.200 0.357 1.747
C 0.694 1.375 0.897
F -0.427 1.989 1.469
H -0.281 3.307 -0.948
H -0.882 2.883 -2.559
H 0.780 2.489 -2.116
H -2.404 0.255 -0.624
H -2.249 1.907 -0.002
H -2.669 1.618 -1.700
H 1.209 0.517 -0.969
H -1.005 -0.625 0.775
H -1.083 -1.782 -1.449
H 0.658 -2.061 -1.349
H 1.674 -3.379 0.972
H 0.538 -3.940 2.226
H 1.941 -1.265 0.605
H 2.070 0.539 2.215
H 1.406 2.183 0.740